## Vibrations, calculated (isolated molecules, harmonic)

### CO[C@@H]1NCO[C@@H]2SCS[C@H]2[C@@H]1OC(F)(F)F, C8H12F3NO3S2

Vibrational wavenumbers, cm⁻¹: 25, 30, 54, 78, 83, 104, 134, 146, 185, 196, 207, 237, 286, 293, 319, 356, 389, 422, 441, 446, 486, 517, 566, 602, 620, 638, 657, 714, 732, 770, 797, 833, 859, 884, 918, 955, 974, 993, 1015, 1053, 1089, 1104, 1112, 1137, 1160, 1175, 1189, 1191, 1202, 1220, 1226, 1236, 1264, 1273, 1303, 1313, 1324, 1338, 1380, 1390, 1407, 1419, 1422, 1475, 1476, 1496, 1500, 1521, 1524, 2993, 3010, 3029, 3034, 3072, 3076, 3089, 3097, 3141, 3148, 3157, 3546
Zero-point energy: 569.9 kJ/mol
Entropy at 298.15 K (vibrations below 60 cm^-1 counted as 60): 544.7 J/(mol K)
Rotational constants (GHz): 0.481, 0.320, 0.236

### CO[C@@H]1NCO[C@@H]2SCS[C@H]2[C@H]1OC(F)(F)F, C8H12F3NO3S2

Vibrational wavenumbers, cm⁻¹: 32, 38, 54, 61, 79, 99, 112, 130, 168, 190, 193, 236, 275, 302, 331, 337, 367, 407, 444, 491, 506, 519, 556, 582, 631, 647, 687, 692, 701, 733, 767, 804, 877, 880, 881, 924, 954, 976, 1000, 1071, 1092, 1107, 1113, 1124, 1167, 1181, 1188, 1193, 1202, 1210, 1231, 1242, 1263, 1289, 1314, 1319, 1331, 1354, 1360, 1391, 1406, 1423, 1438, 1475, 1481, 1497, 1514, 1519, 1524, 3022, 3031, 3075, 3078, 3089, 3091, 3102, 3109, 3141, 3143, 3156, 3582
Zero-point energy: 570.0 kJ/mol
Entropy at 298.15 K (vibrations below 60 cm^-1 counted as 60): 551.9 J/(mol K)
Rotational constants (GHz): 0.452, 0.340, 0.254